## Calculated vibrations (isolated molecules, harmonic)

### CO[C@@]12NCCC[C@@H]1[C@@H](OC(F)(F)F)[C@@H](C(=O)C1CCCC1)N2, C15H23F3N2O3

Vibrational wavenumbers, cm⁻¹: 17, 18, 37, 46, 58, 64, 68, 104, 109, 139, 148, 170, 179, 189, 200, 216, 242, 261, 294, 324, 329, 360, 396, 411, 458, 472, 497, 521, 529, 546, 596, 614, 629, 632, 667, 674, 685, 724, 749, 776, 801, 811, 833, 870, 872, 889, 894, 906, 912, 940, 956, 964, 976, 993, 1004, 1010, 1024, 1052, 1066, 1080, 1088, 1098, 1110, 1127, 1136, 1162, 1174, 1178, 1185, 1188, 1204, 1206, 1217, 1217, 1231, 1232, 1253, 1266, 1283, 1287, 1298, 1310, 1314, 1316, 1324, 1329, 1339, 1343, 1346, 1351, 1372, 1379, 1396, 1404, 1415, 1428, 1466, 1475, 1485, 1492, 1493, 1498, 1502, 1503, 1505, 1513, 1524, 1526, 1769, 2980, 3019, 3043, 3046, 3046, 3054, 3055, 3057, 3064, 3067, 3068, 3090, 3090, 3093, 3095, 3099, 3106, 3116, 3123, 3128, 3148, 3457, 3556
Zero-point energy: 242.8 kcal/mol
Entropy at 298.15 K (vibrations below 60 cm^-1 counted as 60): 643.6 J/(mol K)
Rotational constants (GHz): 0.390, 0.194, 0.146

### CO[C@@]12NCCC[C@@H]1[C@H](OC(F)(F)F)[C@@H](C(=O)C1CCCC1)N2, C15H23F3N2O3

Vibrational wavenumbers, cm⁻¹: 21, 36, 48, 49, 61, 89, 91, 99, 106, 138, 161, 174, 183, 209, 237, 252, 279, 283, 298, 309, 346, 373, 409, 413, 452, 462, 481, 498, 523, 540, 598, 603, 625, 632, 639, 653, 678, 724, 750, 779, 789, 826, 854, 868, 885, 893, 904, 913, 927, 930, 933, 940, 964, 976, 1000, 1031, 1038, 1048, 1066, 1073, 1089, 1092, 1108, 1117, 1128, 1156, 1164, 1172, 1174, 1183, 1189, 1201, 1205, 1216, 1241, 1245, 1253, 1262, 1268, 1280, 1298, 1303, 1311, 1317, 1325, 1330, 1339, 1346, 1350, 1357, 1365, 1380, 1395, 1401, 1403, 1415, 1458, 1462, 1486, 1492, 1494, 1497, 1500, 1504, 1510, 1516, 1518, 1523, 1758, 2998, 3014, 3031, 3036, 3037, 3046, 3049, 3058, 3064, 3089, 3090, 3093, 3099, 3100, 3102, 3111, 3113, 3117, 3122, 3140, 3141, 3482, 3522
Zero-point energy: 242.9 kcal/mol
Entropy at 298.15 K (vibrations below 60 cm^-1 counted as 60): 633.3 J/(mol K)
Rotational constants (GHz): 0.332, 0.229, 0.162

### CO[C@@]12NCCC[C@@H]1[C@H](OC(F)(F)F)[C@H](C(=O)C1CCCC1)N2, C15H23F3N2O3

Vibrational wavenumbers, cm⁻¹: 17, 25, 30, 48, 56, 65, 72, 76, 110, 136, 140, 162, 179, 202, 207, 222, 250, 295, 311, 323, 348, 374, 400, 436, 450, 457, 469, 495, 525, 542, 582, 616, 621, 627, 655, 658, 682, 700, 736, 768, 779, 802, 831, 848, 863, 878, 894, 909, 912, 917, 927, 960, 980, 984, 997, 1015, 1026, 1052, 1058, 1077, 1092, 1105, 1126, 1134, 1155, 1173, 1178, 1182, 1187, 1190, 1192, 1203, 1216, 1222, 1232, 1236, 1242, 1263, 1281, 1284, 1297, 1309, 1311, 1322, 1324, 1331, 1339, 1346, 1353, 1358, 1359, 1379, 1388, 1395, 1406, 1413, 1454, 1461, 1487, 1495, 1495, 1496, 1497, 1501, 1504, 1508, 1525, 1529, 1747, 3021, 3022, 3037, 3038, 3043, 3044, 3048, 3050, 3056, 3076, 3082, 3087, 3098, 3099, 3100, 3103, 3109, 3116, 3118, 3127, 3148, 3519, 3530
Zero-point energy: 242.6 kcal/mol
Entropy at 298.15 K (vibrations below 60 cm^-1 counted as 60): 644.7 J/(mol K)
Rotational constants (GHz): 0.335, 0.204, 0.165